# Computed reaction enthalpies from bond strengths (gas phase, 298.15 K, bond dissociation enthalpies in kJ/mol, from a machine-learned potential, ±1.9 kJ/mol)

CC(=N)F + CCl → CN=C(C)F + Cl: ΔH -6.2 kJ/mol
  broken: N-H in CC(=N)F 423.4, C-Cl in CCl 349.7
  formed: N-C in CN=C(C)F 348.2, H-Cl in Cl 431.1

CN(C)CC(=O)OCC=O + N → NC=O + COC(=O)CN(C)C: ΔH -43.9 kJ/mol
  broken: C-C in CN(C)CC(=O)OCC=O 339.3, N-H in N 448.6
  formed: C-N in NC=O 416.0, C-H in COC(=O)CN(C)C 415.8

C=CCC(O)C(O)CC(=O)OC + F → C=CCF + COC(=O)CC(O)CO: ΔH 65.3 kJ/mol
  broken: C-C in C=CCC(O)C(O)CC(=O)OC 301.0, F-H in F 570.3
  formed: C-F in C=CCF 407.0, C-H in COC(=O)CC(O)CO 399.0

COCNC(=O)CF + [H][H] → CNC(=O)CF + CO: ΔH -50.5 kJ/mol
  broken: C-O in COCNC(=O)CF 345.2, H-H in [H][H] 435.4
  formed: C-H in CNC(=O)CF 393.0, O-H in CO 438.1

C=C(C)CS(C)=O + [H][H] → C=CCS(C)=O + C: ΔH -37.2 kJ/mol
  broken: C-C in C=C(C)CS(C)=O 417.3, H-H in [H][H] 435.4
  formed: C-H in C=CCS(C)=O 451.9, C-H in C 438.0